## Vibrations of Oc1ccc(-c2ccc(Cl)cc2)cc1, C12H9ClO (calculated, isolated molecules, harmonic)

Vibrational wavenumbers, cm⁻¹: 49, 67, 79, 152, 227, 242, 289, 341, 361, 404, 416, 423, 448, 464, 518, 551, 624, 639, 652, 722, 743, 760, 822, 837, 839, 845, 862, 953, 967, 978, 983, 1023, 1034, 1045, 1122, 1122, 1124, 1191, 1195, 1200, 1285, 1296, 1315, 1318, 1333, 1364, 1424, 1470, 1525, 1563, 1611, 1642, 1646, 1666, 3168, 3185, 3187, 3189, 3192, 3209, 3212, 3213, 3844
Zero-point energy: 110.3 kcal/mol
Entropy at 298.15 K (vibrations below 60 cm^-1 counted as 60): 444.3 J/(mol K)
Rotational constants (GHz): 2.867, 0.229, 0.216